Computed isomers (gas phase, 298.15 K)

C11H10N2O (±0.6 kcal/mol):

isomer: ΔH relative to the lowest isomer listed (kcal/mol)
CC(=O)Nc1ccc2cccnc2c1: 0.0
O=Cc1ccc2nc(C3CC3)[nH]c2c1: 25.5
C=Cc1nc2ccc(C(C)=O)cc2[nH]1: 14.1
C=Cc1ccc2nc(C(C)=O)[nH]c2c1: 13.9
O=Cc1nc2ccc(C3CC3)cc2[nH]1: 29.7

C8H11ClO2 (±0.2 kcal/mol):

O=C1OC[C@H](Cl)[C@H]1C1CCC1: 0.0
O=C1OC[C@H](Cl)[C@@H]1C1CCC1: 0.2

CHN3S2 (±0.3 kcal/mol):

Sc1nnsn1: 0.0
Sc1nnns1: 12.7

C13H19N3O7 (±0.3 kcal/mol):

CO[C@H]1CCO[C@H]2c3nc(CCO)oc3O[C@@]2(O)[C@]1(N)C(N)=O: 0.0
CO[C@H]1CCO[C@H]2c3nc(CCO)oc3O[C@@]2(O)[C@@]1(N)C(N)=O: 7.7
CO[C@H]1CCO[C@@H]2c3nc(CCO)oc3O[C@]2(O)[C@]1(N)C(N)=O: 0.9
CO[C@H]1CCO[C@H]2c3nc(CCO)oc3O[C@]2(O)[C@]1(N)C(N)=O: 2.4